Reaction energies (calculated, gas phase, 298.15 K, ±2 to 5 kJ/mol)

{"reaction": "COC(=O)C(Br)CC=N = COC(=O)C=CC=N + Br (hydrogen bromide)", "delta_h_kj_per_mol": 51.2}
{"reaction": "FC1COC(c2ccccc2Cl)C1 + Cl (hydrogen chloride) = FC1COC(c2ccccc2)C1 + ClCl (chlorine)", "delta_h_kj_per_mol": 124.6}
{"reaction": "C#CCC(COC(F)(F)F)NO = C#CCC(COC(F)(F)F)=NO + [H][H] (hydrogen)", "delta_h_kj_per_mol": 68.2}
{"reaction": "CN(C)C1CC=CCC1P = CN(C)C=CP + C=CC=C (1,3-butadiene)", "delta_h_kj_per_mol": 140.6}
{"reaction": "O=[N+]([O-])c1cc([N+](=O)[O-])c2[nH]c(Br)cc2c1 + O (water) = O=[N+]([O-])c1cccc2cc(Br)[nH]c12 + O[N+](=O)[O-] (nitric acid)", "delta_h_kj_per_mol": 120.4}
{"reaction": "FC(F)(F)C(=S)Cc1ccc(Cl)s1 + Cl (hydrogen chloride) = FC(F)(F)C(=S)Cc1cccs1 + ClCl (chlorine)", "delta_h_kj_per_mol": 105.2}
{"reaction": "OC1CC(NCCl)NCS1 + Cl (hydrogen chloride) = CNC1CC(O)SCN1 + ClCl (chlorine)", "delta_h_kj_per_mol": 116.5}
{"reaction": "C#N (hydrogen cyanide) + CC1CC(CN)CO1 = N#CC1CC(CN)CO1 + C (methane)", "delta_h_kj_per_mol": -20.9}
{"reaction": "O=C(Nc1ccnc2nn[nH]c12)C1(Cl)NCCC2NCCC21F + Cl (hydrogen chloride) = O=C(Nc1ccnc2nn[nH]c12)C1NCCC2NCCC21F + ClCl (chlorine)", "delta_h_kj_per_mol": 123.8}
{"reaction": "NCCNC(=O)c1cc(CN)ccc1[N+](=O)[O-] + O (water) = NCCNC(=O)c1cccc(CN)c1 + O[N+](=O)[O-] (nitric acid)", "delta_h_kj_per_mol": 107.6}
{"reaction": "Cc1cc2nc(N(C)C)ccc2cc1Cl + Cl (hydrogen chloride) = Cc1ccc2ccc(N(C)C)nc2c1 + ClCl (chlorine)", "delta_h_kj_per_mol": 125.5}